**Calculated reaction enthalpies from bond strengths (isolated molecules, 298.15 K, bond dissociation enthalpies in kcal/mol, machine-learned potential, ±0.5 kcal/mol)**

C=COC(C=CO)S(C)=O + C → C=COC(C=CC)S(C)=O + O; broken C-O in C=COC(C=CO)S(C)=O 116.3, C-H in C 104.7; formed C-C in C=COC(C=CC)S(C)=O 102.8, O-H in O 118.6; ΔH 221.0 - 221.4 = -0.4 kcal/mol

Fc1cccc(NCC(F)(F)F)c1 + [H][H] → CNc1cccc(F)c1 + FC(F)F; broken C-C in Fc1cccc(NCC(F)(F)F)c1 89.6, H-H in [H][H] 104.1; formed C-H in CNc1cccc(F)c1 91.6, C-H in FC(F)F 106.6; ΔH 193.7 - 198.2 = -4.5 kcal/mol

CC(C)(C)C1CCCC1C=O + S → CC(C)(C)S + O=CC1CCCC1; broken C-C in CC(C)(C)C1CCCC1C=O 82.9, S-H in S 90.9; formed C-S in CC(C)(C)S 73.0, C-H in O=CC1CCCC1 96.8; ΔH 173.8 - 169.8 = 4.0 kcal/mol